**Vibrations of CC(=O)[P@@H]C[SiH3], C3H9OPSi (computed, isolated molecules, harmonic)**

Harmonic vibrations (cm^-1): 52, 55, 88, 142, 183, 226, 313, 410, 482, 514, 569, 617, 693, 769, 784, 792, 907, 950, 962, 966, 970, 1030, 1094, 1145, 1165, 1386, 1412, 1469, 1480, 1732, 2246, 2249, 2256, 2383, 3042, 3052, 3114, 3118, 3155
Zero-point energy: 2.974 eV
Entropy at 298.15 K (vibrations below 60 cm^-1 counted as 60): 396.2 J/(mol K)
Rotational constants (GHz): 3.526, 1.354, 1.227